Heats of reaction (computed, gas phase, 298.15 K, from a machine-learned potential, ±3 kJ/mol)

| reaction | reaction enthalpy (kJ/mol) | ΔG (kJ/mol) |
| --- | --- | --- |
| O=CCC(Br)CCC(F)(F)F + O ⇌ OC(O)CC(Br)CCC(F)(F)F | -32.3 | 17.4 |
| O=CCC(Br)CCC(F)(F)F + C ⇌ CCC=O + FC(F)(F)CCCBr | 17.4 | 6.5 |
| Oc1ccc2cc(Cl)oc2c1 + O[N+](=O)[O-] ⇌ O=[N+]([O-])c1c(O)ccc2cc(Cl)oc12 + O | -120.2 | -111.8 |
| Oc1ccc2cc(Cl)oc2c1 + ClCl ⇌ Oc1cc2oc(Cl)cc2cc1Cl + Cl | -125.7 | -122.8 |